Bond dissociation enthalpy by substituent, calculated (isolated molecules, 298.15 K, machine-learned potential, ±2 kJ/mol)

substituent: molecule, product, bond dissociation enthalpy (kJ/mol)
cyano: N#Cc1ccc2cc(Cl)oc2c1, N#Cc1ccc2[c]c(Cl)oc2c1 + [H], 509.8
bromo: Clc1cc2ccc(Br)cc2o1, Clc1[c]c2ccc(Br)cc2o1 + [H], 508.7
methylsulfonyl: CS(=O)(=O)c1ccc2cc(Cl)oc2c1, CS(=O)(=O)c1ccc2[c]c(Cl)oc2c1 + [H], 509.6
hydroxy: Oc1ccc2cc(Cl)oc2c1, Oc1ccc2[c]c(Cl)oc2c1 + [H], 507.6
isopropyl: CC(C)c1ccc2cc(Cl)oc2c1, CC(C)c1ccc2[c]c(Cl)oc2c1 + [H], 507.4
hydroxymethyl: OCc1ccc2cc(Cl)oc2c1, OCc1ccc2[c]c(Cl)oc2c1 + [H], 507.9
carbamoyl: NC(=O)c1ccc2cc(Cl)oc2c1, NC(=O)c1ccc2[c]c(Cl)oc2c1 + [H], 508.6
tert-butyl: CC(C)(C)c1ccc2cc(Cl)oc2c1, CC(C)(C)c1ccc2[c]c(Cl)oc2c1 + [H], 507.4